**Conformers (computed, isolated molecules, atoms numbered as in the SMILES, hydrogens last, ±0.4 kJ/mol)**

COCC[C@H](O)[C@H](O)c1ccc(N)cc1

conformer: shape, energy above the lowest (kJ/mol)
1: C1-O2-C3-C4 -178°; O2-C3-C4-C5 62°; C3-C4-C5-O6 -68°; C4-C5-O6-H24 38°; C4-C5-C7-O8 63°; hydrogen bond O6-H···O2 1.91 Å; hydrogen bond O8-H···O6 2.19 Å, 0.00
2: C1-O2-C3-C4 78°; O2-C3-C4-C5 62°; C3-C4-C5-O6 -62°; C4-C5-O6-H24 39°; C4-C5-C7-O8 65°; hydrogen bond O6-H···O2 1.91 Å; hydrogen bond O8-H···O6 2.17 Å, 4.70
3: C1-O2-C3-C4 180°; O2-C3-C4-C5 73°; C3-C4-C5-O6 49°; C4-C5-O6-H24 -99°; C4-C5-C7-O8 74°; hydrogen bond O6-H···O8 2.16 Å; hydrogen bond O8-H···O2 1.78 Å, 6.48
4: C1-O2-C3-C4 180°; O2-C3-C4-C5 -80°; C3-C4-C5-O6 -165°; C4-C5-O6-H24 -174°; C4-C5-C7-O8 -69°; hydrogen bond O8-H···O2 1.78 Å, 7.91
5: C1-O2-C3-C4 -179°; O2-C3-C4-C5 59°; C3-C4-C5-O6 -73°; C4-C5-O6-H24 45°; C4-C5-C7-O8 175°; hydrogen bond O6-H···O2 1.95 Å; hydrogen bond O8-H···O6 2.09 Å, 9.44

CC(C)(C)CC(=O)c1ccncc1S(=O)(=O)Nc1nnc[nH]1

1: C1-C2-C5-C6 61°; C2-C5-C6-O7 -1°; C5-C6-C8-C9 -64°; C12-C13-S14-O15 141°; C13-S14-N17-C18 69°; hydrogen bond N17-H···O7 2.08 Å; hydrogen bond N22-H···O16 2.25 Å, 0.00
2: C1-C2-C5-C6 63°; C2-C5-C6-O7 2°; C5-C6-C8-C9 30°; C12-C13-S14-O15 -26°; C13-S14-N17-C18 52°; hydrogen bond N17-H···O7 2.04 Å, 9.49
3: C1-C2-C5-C6 -180°; C2-C5-C6-O7 -3°; C5-C6-C8-C9 -61°; C12-C13-S14-O15 138°; C13-S14-N17-C18 150°; hydrogen bond N17-H···O7 2.05 Å; hydrogen bond N22-H···O16 2.11 Å, 13.23

C=C/C=C(\C(=O)[SiH3])N(C)C

1: C1-C2-C3-C4 179°; C3-C4-C5-O6 41°; C3-C4-N8-C9 -122°, 0.00
2: C1-C2-C3-C4 -37°; C3-C4-C5-O6 128°; C3-C4-N8-C9 -138°, 19.62

O=C[C@H](/C=C/CC(=O)O)C1CCC1

1: O1-C2-C3-C4 114°; C2-C3-C4-C5 116°; C4-C5-C6-C7 -125°; C5-C6-C7-O8 -12°; C6-C7-O9-H20 179°, 0.00
2: O1-C2-C3-C4 -114°; C2-C3-C4-C5 -108°; C4-C5-C6-C7 128°; C5-C6-C7-O8 12°; C6-C7-O9-H20 -179°, 1.58
3: O1-C2-C3-C4 -115°; C2-C3-C4-C5 -107°; C4-C5-C6-C7 -127°; C5-C6-C7-O8 -9°; C6-C7-O9-H20 179°, 2.30
4: O1-C2-C3-C4 119°; C2-C3-C4-C5 -23°; C4-C5-C6-C7 -125°; C5-C6-C7-O8 -1°; C6-C7-O9-H20 180°, 3.61
5: O1-C2-C3-C4 125°; C2-C3-C4-C5 115°; C4-C5-C6-C7 -126°; C5-C6-C7-O8 -12°; C6-C7-O9-H20 178°, 4.20